# Vibrations, calculated (gas phase, harmonic)

## S/C=C/[C@@H]1C[C@H]1c1ccco1, C9H10OS

Harmonic vibrations (cm^-1): 44, 58, 71, 138, 146, 201, 255, 282, 327, 393, 425, 546, 607, 671, 690, 738, 783, 790, 803, 853, 872, 897, 902, 922, 933, 959, 962, 1015, 1032, 1077, 1081, 1102, 1116, 1140, 1183, 1224, 1238, 1282, 1286, 1324, 1335, 1422, 1425, 1492, 1560, 1649, 1670, 2704, 3139, 3151, 3156, 3179, 3188, 3244, 3258, 3269, 3294
Zero-point energy: 103.6 kcal/mol
Entropy at 298.15 K (vibrations below 60 cm^-1 counted as 60): 434.0 J/(mol K)
Rotational constants (GHz): 3.968, 0.330, 0.321

## S/C=C\[C@@H]1C[C@@H]1c1ccco1, C9H10OS

Harmonic vibrations (cm^-1): 19, 45, 71, 92, 143, 186, 223, 288, 377, 466, 513, 579, 610, 617, 698, 730, 746, 756, 820, 836, 859, 876, 898, 900, 948, 956, 971, 1004, 1035, 1065, 1084, 1112, 1126, 1146, 1170, 1208, 1229, 1256, 1268, 1335, 1390, 1422, 1434, 1495, 1552, 1647, 1671, 2723, 3148, 3162, 3165, 3178, 3205, 3242, 3257, 3268, 3292
Zero-point energy: 103.7 kcal/mol
Entropy at 298.15 K (vibrations below 60 cm^-1 counted as 60): 436.3 J/(mol K)
Rotational constants (GHz): 1.948, 0.496, 0.444

## C[C@@H]1C[C@@H]2CCCCC[C@]21C(=O)c1snnc1S(=O)(=O)NCN, C14H22N4O3S2

Harmonic vibrations (cm^-1): 24, 38, 41, 69, 72, 86, 107, 115, 127, 139, 159, 177, 185, 193, 202, 235, 245, 262, 273, 290, 299, 331, 338, 365, 374, 381, 400, 418, 435, 465, 474, 490, 506, 555, 570, 591, 601, 617, 624, 696, 733, 738, 755, 787, 800, 832, 847, 853, 873, 902, 907, 913, 934, 956, 962, 967, 1000, 1010, 1044, 1052, 1083, 1090, 1098, 1098, 1121, 1135, 1142, 1160, 1172, 1184, 1209, 1219, 1232, 1237, 1244, 1252, 1262, 1271, 1278, 1280, 1299, 1308, 1334, 1348, 1358, 1374, 1379, 1380, 1393, 1400, 1406, 1414, 1431, 1438, 1463, 1480, 1492, 1493, 1497, 1499, 1502, 1504, 1509, 1516, 1544, 1656, 1717, 3014, 3017, 3019, 3027, 3029, 3031, 3038, 3049, 3051, 3064, 3068, 3073, 3076, 3087, 3093, 3102, 3106, 3110, 3124, 3499, 3518, 3611
Zero-point energy: 231.8 kcal/mol
Entropy at 298.15 K (vibrations below 60 cm^-1 counted as 60): 652.0 J/(mol K)
Rotational constants (GHz): 0.324, 0.190, 0.175

## C[C@@H]1C[C@H]2CCCCC[C@]21C(=O)c1snnc1S(=O)(=O)NCN, C14H22N4O3S2

Harmonic vibrations (cm^-1): 26, 35, 37, 45, 71, 77, 94, 111, 128, 139, 140, 178, 182, 195, 210, 215, 238, 251, 267, 290, 302, 320, 332, 334, 370, 376, 385, 401, 432, 456, 481, 497, 526, 560, 571, 595, 607, 620, 660, 695, 708, 725, 752, 787, 798, 830, 834, 856, 863, 889, 898, 926, 947, 958, 963, 986, 1008, 1016, 1019, 1047, 1062, 1072, 1099, 1114, 1131, 1137, 1144, 1156, 1182, 1200, 1205, 1225, 1228, 1231, 1236, 1255, 1263, 1275, 1281, 1294, 1303, 1311, 1323, 1336, 1346, 1371, 1377, 1383, 1393, 1402, 1405, 1409, 1415, 1434, 1473, 1482, 1487, 1489, 1491, 1496, 1503, 1510, 1514, 1516, 1541, 1657, 1725, 3015, 3021, 3024, 3026, 3028, 3035, 3043, 3060, 3062, 3064, 3066, 3068, 3082, 3087, 3088, 3090, 3095, 3103, 3124, 3509, 3523, 3617
Zero-point energy: 231.5 kcal/mol
Entropy at 298.15 K (vibrations below 60 cm^-1 counted as 60): 659.3 J/(mol K)
Rotational constants (GHz): 0.335, 0.178, 0.159

## FC(F)[C@@]1(S)CCC[C@@H](CC[C@@]23CCSCC[C@H]2C3)S1, C15H24F2S3

Harmonic vibrations (cm^-1): 22, 36, 51, 68, 89, 96, 122, 142, 172, 185, 192, 205, 234, 257, 268, 278, 285, 293, 320, 332, 341, 365, 382, 404, 411, 419, 430, 453, 492, 518, 548, 562, 570, 634, 645, 686, 697, 716, 741, 812, 824, 830, 854, 870, 879, 900, 917, 921, 954, 958, 972, 978, 992, 998, 1022, 1032, 1057, 1067, 1070, 1081, 1091, 1114, 1116, 1127, 1134, 1138, 1164, 1187, 1192, 1207, 1221, 1234, 1236, 1257, 1266, 1285, 1295, 1306, 1312, 1322, 1337, 1341, 1348, 1367, 1377, 1382, 1389, 1397, 1400, 1401, 1410, 1456, 1461, 1468, 1479, 1483, 1488, 1496, 1497, 1501, 1503, 1515, 2712, 3019, 3026, 3026, 3026, 3033, 3038, 3044, 3046, 3050, 3062, 3068, 3074, 3079, 3082, 3089, 3096, 3098, 3102, 3103, 3117, 3123, 3159, 3211
Zero-point energy: 232.8 kcal/mol
Entropy at 298.15 K (vibrations below 60 cm^-1 counted as 60): 612.7 J/(mol K)
Rotational constants (GHz): 0.693, 0.107, 0.105

## FC(F)[C@@]1(S)CCC[C@@H](CC[C@]23CCSCC[C@H]2C3)S1, C15H24F2S3

Harmonic vibrations (cm^-1): 12, 26, 38, 57, 80, 87, 117, 125, 144, 161, 187, 206, 228, 242, 258, 266, 272, 290, 311, 324, 334, 349, 366, 390, 399, 415, 436, 478, 498, 534, 545, 567, 570, 628, 638, 686, 714, 730, 762, 776, 812, 836, 847, 874, 884, 903, 915, 921, 943, 955, 965, 980, 1000, 1030, 1040, 1054, 1060, 1075, 1088, 1089, 1102, 1116, 1127, 1133, 1139, 1158, 1175, 1186, 1193, 1201, 1210, 1232, 1259, 1261, 1265, 1273, 1298, 1324, 1325, 1327, 1343, 1352, 1372, 1378, 1383, 1393, 1398, 1401, 1402, 1404, 1410, 1435, 1466, 1475, 1478, 1480, 1484, 1486, 1489, 1498, 1503, 1517, 2711, 3000, 3011, 3013, 3022, 3026, 3027, 3036, 3041, 3045, 3050, 3058, 3064, 3066, 3077, 3084, 3085, 3098, 3099, 3100, 3101, 3119, 3139, 3226
Zero-point energy: 232.5 kcal/mol
Entropy at 298.15 K (vibrations below 60 cm^-1 counted as 60): 623.7 J/(mol K)
Rotational constants (GHz): 0.571, 0.096, 0.092